Bond dissociation enthalpies (computed, isolated molecules, 298.15 K, some bonds left out, machine-learned potential, ±2 kJ/mol)

NC(Cc1ccc(Cl)cc1)C(=O)O:

{"bond": "C-C", "radicals_formed": "N[CH]C(=O)O + [CH2]c1ccc(Cl)cc1", "bond_dissociation_enthalpy_kj_per_mol": 247}
{"bond": "C-H", "radicals_formed": "N[C](Cc1ccc(Cl)cc1)C(=O)O + hydrogen atom ([H])", "bond_dissociation_enthalpy_kj_per_mol": 332}
{"bond": "C-N", "radicals_formed": "amino radical ([NH2]) + O=C(O)[CH]Cc1ccc(Cl)cc1", "bond_dissociation_enthalpy_kj_per_mol": 340}
{"bond": "C-C", "radicals_formed": "N[CH]Cc1ccc(Cl)cc1 + O=[C]O", "bond_dissociation_enthalpy_kj_per_mol": 359}
{"bond": "C-H", "radicals_formed": "NC([CH]c1ccc(Cl)cc1)C(=O)O + hydrogen atom ([H])", "bond_dissociation_enthalpy_kj_per_mol": 380}
{"bond": "C-Cl", "radicals_formed": "NC(Cc1cc[c]cc1)C(=O)O + chlorine atom ([Cl])", "bond_dissociation_enthalpy_kj_per_mol": 406}
{"bond": "N-H", "radicals_formed": "[NH]C(Cc1ccc(Cl)cc1)C(=O)O + hydrogen atom ([H])", "bond_dissociation_enthalpy_kj_per_mol": 430}
{"bond": "C-C", "radicals_formed": "[CH2]C(N)C(=O)O + Clc1cc[c]cc1", "bond_dissociation_enthalpy_kj_per_mol": 441}
{"bond": "C-O", "radicals_formed": "NC([C]=O)Cc1ccc(Cl)cc1 + hydroxyl radical ([OH])", "bond_dissociation_enthalpy_kj_per_mol": 456}
{"bond": "C-H", "radicals_formed": "NC(Cc1[c]cc(Cl)cc1)C(=O)O + hydrogen atom ([H])", "bond_dissociation_enthalpy_kj_per_mol": 469}
{"bond": "C-H", "radicals_formed": "NC(Cc1c[c]c(Cl)cc1)C(=O)O + hydrogen atom ([H])", "bond_dissociation_enthalpy_kj_per_mol": 479}

Nc1ccc(CC(S)C(=O)O)cc1:

{"bond": "C-C", "radicals_formed": "[CH2]c1ccc(N)cc1 + O=C(O)[CH]S", "bond_dissociation_enthalpy_kj_per_mol": 259}
{"bond": "C-S", "radicals_formed": "Nc1ccc(C[CH]C(=O)O)cc1 + sulfanyl radical ([SH])", "bond_dissociation_enthalpy_kj_per_mol": 283}
{"bond": "C-H", "radicals_formed": "Nc1ccc(C[C](S)C(=O)O)cc1 + hydrogen atom ([H])", "bond_dissociation_enthalpy_kj_per_mol": 354}
{"bond": "C-C", "radicals_formed": "Nc1ccc(C[CH]S)cc1 + O=[C]O", "bond_dissociation_enthalpy_kj_per_mol": 357}
{"bond": "C-H", "radicals_formed": "Nc1ccc([CH]C(S)C(=O)O)cc1 + hydrogen atom ([H])", "bond_dissociation_enthalpy_kj_per_mol": 370}
{"bond": "S-H", "radicals_formed": "Nc1ccc(CC([S])C(=O)O)cc1 + hydrogen atom ([H])", "bond_dissociation_enthalpy_kj_per_mol": 371}
{"bond": "N-H", "radicals_formed": "[NH]c1ccc(CC(S)C(=O)O)cc1 + hydrogen atom ([H])", "bond_dissociation_enthalpy_kj_per_mol": 379}
{"bond": "C-C", "radicals_formed": "Nc1cc[c]cc1 + [CH2]C(S)C(=O)O", "bond_dissociation_enthalpy_kj_per_mol": 435}
{"bond": "C-N", "radicals_formed": "amino radical ([NH2]) + O=C(O)C(S)Cc1cc[c]cc1", "bond_dissociation_enthalpy_kj_per_mol": 436}
{"bond": "O-H", "radicals_formed": "Nc1ccc(CC(S)C([O])=O)cc1 + hydrogen atom ([H])", "bond_dissociation_enthalpy_kj_per_mol": 450}
{"bond": "C-O", "radicals_formed": "Nc1ccc(CC(S)[C]=O)cc1 + hydroxyl radical ([OH])", "bond_dissociation_enthalpy_kj_per_mol": 459}
{"bond": "C-H", "radicals_formed": "Nc1c[c]c(CC(S)C(=O)O)cc1 + hydrogen atom ([H])", "bond_dissociation_enthalpy_kj_per_mol": 470}
{"bond": "C-H", "radicals_formed": "Nc1[c]cc(CC(S)C(=O)O)cc1 + hydrogen atom ([H])", "bond_dissociation_enthalpy_kj_per_mol": 474}

O=C(O)C(CCO)C(F)(F)F:

{"bond": "C-C", "radicals_formed": "[CH2]C(C(=O)O)C(F)(F)F + [CH2]O", "bond_dissociation_enthalpy_kj_per_mol": 373}
{"bond": "C-C", "radicals_formed": "O=C(O)[CH]CCO + F[C](F)F", "bond_dissociation_enthalpy_kj_per_mol": 375}
{"bond": "C-C", "radicals_formed": "O=[C]O + OCC[CH]C(F)(F)F", "bond_dissociation_enthalpy_kj_per_mol": 376}
{"bond": "C-C", "radicals_formed": "O=C(O)[CH]C(F)(F)F + [CH2]CO", "bond_dissociation_enthalpy_kj_per_mol": 378}
{"bond": "C-H", "radicals_formed": "O=C(O)C(C[CH]O)C(F)(F)F + hydrogen atom ([H])", "bond_dissociation_enthalpy_kj_per_mol": 400}
{"bond": "C-O", "radicals_formed": "[CH2]CC(C(=O)O)C(F)(F)F + hydroxyl radical ([OH])", "bond_dissociation_enthalpy_kj_per_mol": 400}
{"bond": "C-H", "radicals_formed": "O=C(O)[C](CCO)C(F)(F)F + hydrogen atom ([H])", "bond_dissociation_enthalpy_kj_per_mol": 401}
{"bond": "C-H", "radicals_formed": "O=C(O)C([CH]CO)C(F)(F)F + hydrogen atom ([H])", "bond_dissociation_enthalpy_kj_per_mol": 421}
{"bond": "O-H", "radicals_formed": "[O]CCC(C(=O)O)C(F)(F)F + hydrogen atom ([H])", "bond_dissociation_enthalpy_kj_per_mol": 443}
{"bond": "C-O", "radicals_formed": "O=[C]C(CCO)C(F)(F)F + hydroxyl radical ([OH])", "bond_dissociation_enthalpy_kj_per_mol": 456}
{"bond": "O-H", "radicals_formed": "[O]C(=O)C(CCO)C(F)(F)F + hydrogen atom ([H])", "bond_dissociation_enthalpy_kj_per_mol": 465}
{"bond": "C-F", "radicals_formed": "O=C(O)C(CCO)[C](F)F + fluorine atom ([F])", "bond_dissociation_enthalpy_kj_per_mol": 530}

O=C(O)C(CCO)Cc1ccccc1:

{"bond": "C-C", "radicals_formed": "O=C(O)[CH]CCO + benzyl radical ([CH2]c1ccccc1)", "bond_dissociation_enthalpy_kj_per_mol": 297}
{"bond": "C-C", "radicals_formed": "O=C(O)[CH]Cc1ccccc1 + [CH2]CO", "bond_dissociation_enthalpy_kj_per_mol": 355}
{"bond": "C-C", "radicals_formed": "[CH2]C(Cc1ccccc1)C(=O)O + [CH2]O", "bond_dissociation_enthalpy_kj_per_mol": 369}
{"bond": "C-H", "radicals_formed": "O=C(O)C([CH]c1ccccc1)CCO + hydrogen atom ([H])", "bond_dissociation_enthalpy_kj_per_mol": 374}
{"bond": "C-H", "radicals_formed": "O=C(O)[C](CCO)Cc1ccccc1 + hydrogen atom ([H])", "bond_dissociation_enthalpy_kj_per_mol": 379}
{"bond": "C-C", "radicals_formed": "O=[C]O + OCC[CH]Cc1ccccc1", "bond_dissociation_enthalpy_kj_per_mol": 385}
{"bond": "C-H", "radicals_formed": "O=C(O)C(C[CH]O)Cc1ccccc1 + hydrogen atom ([H])", "bond_dissociation_enthalpy_kj_per_mol": 392}
{"bond": "C-O", "radicals_formed": "[CH2]CC(Cc1ccccc1)C(=O)O + hydroxyl radical ([OH])", "bond_dissociation_enthalpy_kj_per_mol": 400}
{"bond": "C-H", "radicals_formed": "O=C(O)C([CH]CO)Cc1ccccc1 + hydrogen atom ([H])", "bond_dissociation_enthalpy_kj_per_mol": 418}
{"bond": "C-C", "radicals_formed": "[CH2]C(CCO)C(=O)O + phenyl radical ([c]1ccccc1)", "bond_dissociation_enthalpy_kj_per_mol": 434}
{"bond": "O-H", "radicals_formed": "[O]CCC(Cc1ccccc1)C(=O)O + hydrogen atom ([H])", "bond_dissociation_enthalpy_kj_per_mol": 441}
{"bond": "O-H", "radicals_formed": "[O]C(=O)C(CCO)Cc1ccccc1 + hydrogen atom ([H])", "bond_dissociation_enthalpy_kj_per_mol": 460}
{"bond": "C-O", "radicals_formed": "O=[C]C(CCO)Cc1ccccc1 + hydroxyl radical ([OH])", "bond_dissociation_enthalpy_kj_per_mol": 460}
{"bond": "C-H", "radicals_formed": "O=C(O)C(CCO)Cc1[c]cccc1 + hydrogen atom ([H])", "bond_dissociation_enthalpy_kj_per_mol": 471}
{"bond": "C-H", "radicals_formed": "O=C(O)C(CCO)Cc1c[c]ccc1 + hydrogen atom ([H])", "bond_dissociation_enthalpy_kj_per_mol": 472}
{"bond": "C-H", "radicals_formed": "O=C(O)C(CCO)Cc1cc[c]cc1 + hydrogen atom ([H])", "bond_dissociation_enthalpy_kj_per_mol": 473}

O=C(O)C(CCl)Cc1cccs1:

{"bond": "C-C", "radicals_formed": "O=C(O)[CH]CCl + [CH2]c1cccs1", "bond_dissociation_enthalpy_kj_per_mol": 294}
{"bond": "C-C", "radicals_formed": "O=C(O)[CH]Cc1cccs1 + [CH2]Cl", "bond_dissociation_enthalpy_kj_per_mol": 346}
{"bond": "C-Cl", "radicals_formed": "[CH2]C(Cc1cccs1)C(=O)O + chlorine atom ([Cl])", "bond_dissociation_enthalpy_kj_per_mol": 357}
{"bond": "C-H", "radicals_formed": "O=C(O)C([CH]c1cccs1)CCl + hydrogen atom ([H])", "bond_dissociation_enthalpy_kj_per_mol": 361}
{"bond": "C-C", "radicals_formed": "O=[C]O + ClC[CH]Cc1cccs1", "bond_dissociation_enthalpy_kj_per_mol": 376}
{"bond": "C-H", "radicals_formed": "O=C(O)[C](CCl)Cc1cccs1 + hydrogen atom ([H])", "bond_dissociation_enthalpy_kj_per_mol": 385}
{"bond": "C-H", "radicals_formed": "O=C(O)C([CH]Cl)Cc1cccs1 + hydrogen atom ([H])", "bond_dissociation_enthalpy_kj_per_mol": 413}
{"bond": "C-O", "radicals_formed": "O=[C]C(CCl)Cc1cccs1 + hydroxyl radical ([OH])", "bond_dissociation_enthalpy_kj_per_mol": 457}
{"bond": "C-C", "radicals_formed": "[CH2]C(CCl)C(=O)O + [c]1cccs1", "bond_dissociation_enthalpy_kj_per_mol": 459}
{"bond": "O-H", "radicals_formed": "[O]C(=O)C(CCl)Cc1cccs1 + hydrogen atom ([H])", "bond_dissociation_enthalpy_kj_per_mol": 462}
{"bond": "C-H", "radicals_formed": "O=C(O)C(CCl)Cc1c[c]cs1 + hydrogen atom ([H])", "bond_dissociation_enthalpy_kj_per_mol": 483}
{"bond": "C-H", "radicals_formed": "O=C(O)C(CCl)Cc1[c]ccs1 + hydrogen atom ([H])", "bond_dissociation_enthalpy_kj_per_mol": 485}
{"bond": "C-H", "radicals_formed": "O=C(O)C(CCl)Cc1cc[c]s1 + hydrogen atom ([H])", "bond_dissociation_enthalpy_kj_per_mol": 492}

O=C(O)C(CF)C(=O)O:

{"bond": "C-C", "radicals_formed": "O=C(O)[CH]C(=O)O + [CH2]F", "bond_dissociation_enthalpy_kj_per_mol": 345}
{"bond": "C-C", "radicals_formed": "O=[C]O + O=C(O)[CH]CF", "bond_dissociation_enthalpy_kj_per_mol": 349}
{"bond": "C-H", "radicals_formed": "O=C(O)[C](CF)C(=O)O + hydrogen atom ([H])", "bond_dissociation_enthalpy_kj_per_mol": 386}
{"bond": "C-H", "radicals_formed": "O=C(O)C([CH]F)C(=O)O + hydrogen atom ([H])", "bond_dissociation_enthalpy_kj_per_mol": 426}
{"bond": "C-O", "radicals_formed": "O=[C]C(CF)C(=O)O + hydroxyl radical ([OH])", "bond_dissociation_enthalpy_kj_per_mol": 460}
{"bond": "O-H", "radicals_formed": "[O]C(=O)C(CF)C(=O)O + hydrogen atom ([H])", "bond_dissociation_enthalpy_kj_per_mol": 467}
{"bond": "C-F", "radicals_formed": "[CH2]C(C(=O)O)C(=O)O + fluorine atom ([F])", "bond_dissociation_enthalpy_kj_per_mol": 469}

O=C(O)C(CO)C(=O)O:

{"bond": "C-C", "radicals_formed": "O=C(O)[CH]C(=O)O + [CH2]O", "bond_dissociation_enthalpy_kj_per_mol": 338}
{"bond": "C-C", "radicals_formed": "O=[C]O + O=C(O)[CH]CO", "bond_dissociation_enthalpy_kj_per_mol": 354}
{"bond": "C-H", "radicals_formed": "O=C(O)[C](CO)C(=O)O + hydrogen atom ([H])", "bond_dissociation_enthalpy_kj_per_mol": 380}
{"bond": "C-O", "radicals_formed": "[CH2]C(C(=O)O)C(=O)O + hydroxyl radical ([OH])", "bond_dissociation_enthalpy_kj_per_mol": 406}
{"bond": "C-H", "radicals_formed": "O=C(O)C([CH]O)C(=O)O + hydrogen atom ([H])", "bond_dissociation_enthalpy_kj_per_mol": 407}
{"bond": "O-H", "radicals_formed": "[O]CC(C(=O)O)C(=O)O + hydrogen atom ([H])", "bond_dissociation_enthalpy_kj_per_mol": 452}
{"bond": "C-O", "radicals_formed": "O=[C]C(CO)C(=O)O + hydroxyl radical ([OH])", "bond_dissociation_enthalpy_kj_per_mol": 457}
{"bond": "O-H", "radicals_formed": "[O]C(=O)C(CO)C(=O)O + hydrogen atom ([H])", "bond_dissociation_enthalpy_kj_per_mol": 465}

O=C(O)C(CO)CC1CC1:

{"bond": "C-C", "radicals_formed": "O=C(O)[CH]CC1CC1 + [CH2]O", "bond_dissociation_enthalpy_kj_per_mol": 339}
{"bond": "C-C", "radicals_formed": "O=C(O)[CH]CO + [CH2]C1CC1", "bond_dissociation_enthalpy_kj_per_mol": 341}
{"bond": "C-H", "radicals_formed": "O=C(O)[C](CO)CC1CC1 + hydrogen atom ([H])", "bond_dissociation_enthalpy_kj_per_mol": 385}
{"bond": "C-C", "radicals_formed": "O=[C]O + OC[CH]CC1CC1", "bond_dissociation_enthalpy_kj_per_mol": 390}
{"bond": "C-H", "radicals_formed": "O=C(O)C([CH]O)CC1CC1 + hydrogen atom ([H])", "bond_dissociation_enthalpy_kj_per_mol": 400}
{"bond": "C-O", "radicals_formed": "[CH2]C(CC1CC1)C(=O)O + hydroxyl radical ([OH])", "bond_dissociation_enthalpy_kj_per_mol": 402}
{"bond": "C-H", "radicals_formed": "O=C(O)C([CH]C1CC1)CO + hydrogen atom ([H])", "bond_dissociation_enthalpy_kj_per_mol": 407}
{"bond": "C-C", "radicals_formed": "[CH2]C(CO)C(=O)O + [CH]1CC1", "bond_dissociation_enthalpy_kj_per_mol": 412}
{"bond": "C-H", "radicals_formed": "O=C(O)C(CO)C[C]1CC1 + hydrogen atom ([H])", "bond_dissociation_enthalpy_kj_per_mol": 443}
{"bond": "O-H", "radicals_formed": "[O]CC(CC1CC1)C(=O)O + hydrogen atom ([H])", "bond_dissociation_enthalpy_kj_per_mol": 445}
{"bond": "C-H", "radicals_formed": "O=C(O)C(CO)CC1[CH]C1 + hydrogen atom ([H])", "bond_dissociation_enthalpy_kj_per_mol": 456}
{"bond": "C-O", "radicals_formed": "O=[C]C(CO)CC1CC1 + hydroxyl radical ([OH])", "bond_dissociation_enthalpy_kj_per_mol": 458}
{"bond": "O-H", "radicals_formed": "[O]C(=O)C(CO)CC1CC1 + hydrogen atom ([H])", "bond_dissociation_enthalpy_kj_per_mol": 462}